**Calculated molecules in contact (gas phase, best geometry found, against the relaxed molecules far apart, ±0.4 kJ/mol)**

| pair | energy gained on contact (kJ/mol) |
| --- | --- |
| C/N=N/CCF with CCl | 15 |